Proton affinities of FC(F)(F)OC(=S)CBr (computed, gas phase, 298.15 K, ±2 kJ/mol)

{"ion_formed": "FC(F)(F)OC(=[SH+])CBr", "atom": "S", "proton_affinity_kj_per_mol": 771.8}